Proton affinities of O=C(C=CO)Cc1ccncc1, calculated (isolated molecules, 298.15 K, ±2 kJ/mol):

| ion formed | atom | proton affinity (kJ/mol) |
| --- | --- | --- |
| O=C(C=CO)Cc1cc[nH+]cc1 | N | 951 |
| OC=CC(=[OH+])Cc1ccncc1 | O | 842 |